## Calculated reaction energies (isolated molecules, 298.15 K, from a machine-learned potential, ±2 kJ/mol)

reaction: type | reaction enthalpy (kJ/mol)
ClCC1C2CC12 + C ⇌ CC1C2CC12 + CCl: exchange of groups with methane | 15.0
ClCC1C2CC12 + O ⇌ OCC1C2CC12 + Cl: exchange of chlorine for hydroxyl | 25.7
ClCC1C2CC12 + [H][H] ⇌ CC1CC1CCl: opening of the four-membered ring with hydrogen | -203.6
ClCC1C2CC12 ⇌ C=C1C2CC12 + Cl: loss of hydrogen chloride | 82.8
C=C(COC=CF)SC + OO ⇌ C=C(COC=CF)S(C)=O + O: oxidation of the sulfur atom with hydrogen peroxide | -210.3
C=C(COC=CF)SC + Br ⇌ CSC(C)(Br)COC=CF: addition of hydrogen bromide to the C=C bond | -70.3
C=C(COC=CF)SC + BrBr ⇌ CSC(Br)(CBr)COC=CF: addition of bromine to the C=C bond | -104.6
C=C(COC=CF)SC + C ⇌ C=C(C)SC + COC=CF: exchange of groups with methane | 18.8
C#CCCN(C)C=C + O ⇌ C#CCCN(C)C(C)O: addition of water to the C=C bond | -42.4
C#CCCN(C)C=C + Cl ⇌ C#CCCN(C)C(C)Cl: addition of hydrogen chloride to the C=C bond | -67.2
C#CCCN(C)C=C + C ⇌ C#C + C=CN(C)CCC: exchange of groups with methane | 30.5
C#CCCN(C)C=C + [H][H] ⇌ C=CCCN(C)C=C: hydrogenation of the C#C bond to C=C | -166.3
O=C(O)CC=CCCO ⇌ O=CCC=CCC(=O)O + [H][H]: loss of hydrogen from the alcohol | 80.4
O=C(O)CC=CCCO ⇌ CC=CCCO + O=C=O: loss of carbon dioxide | -28.2
O=C(O)CC=CCCO + Br ⇌ O=C(O)CCC(Br)CCO: addition of hydrogen bromide to the C=C bond | -73.0
O=C(O)CC=CCCO + Cl ⇌ O=C(O)CCC(Cl)CCO: addition of hydrogen chloride to the C=C bond | -65.2
C=C(C)C#N + BrBr ⇌ CC(Br)(C#N)CBr: addition of bromine to the C=C bond | -89.6
C=C(C)C#N + O ⇌ C=C(C)C(N)=O: addition of water to the C≡N bond | -71.4
C=C(C)C#N + Cl ⇌ CC(C#N)CCl: addition of hydrogen chloride to the C=C bond | -48.1
C=C(C)C#N + Br ⇌ CC(C)(Br)C#N: addition of hydrogen bromide to the C=C bond | -56.5
O=NC(CF)CCF + C ⇌ CC(CCF)N=O + CF: exchange of groups with methane | 14.5
O=NC(CF)CCF + C ⇌ CCC(CF)N=O + CF: exchange of groups with methane | 21.0
O=NC(CF)CCF + ClCl ⇌ O=NC(CCF)C(F)Cl + Cl: chlorination of a saturated carbon | -122.6
O=NC(CF)CCF + ClCl ⇌ O=NC(CF)C(Cl)CF + Cl: chlorination of a saturated carbon | -113.3
CCC=NCC(C)(C)C + C ⇌ CC + CCC=NCC(C)C: exchange of groups with methane | 23.7
CCC=NCC(C)(C)C + [H][H] ⇌ CCCNCC(C)(C)C: hydrogenation of the C=N bond | -76.9
CCC=NCC(C)(C)C + C ⇌ CC(C)C + CCC=NCC: exchange of groups with methane | 23.7
CCC=NCC(C)(C)C + ClCl ⇌ CCC=NC(Cl)C(C)(C)C + Cl: chlorination of a saturated carbon | -136.5
C#CCCC(=S)OC + C ⇌ C#CCC + COC(C)=S: exchange of groups with methane | 7.9
C#CCCC(=S)OC + C ⇌ C#CC + CCC(=S)OC: exchange of groups with methane | 6.6
C#CCCC(=S)OC + ClCl ⇌ C#CCC(Cl)C(=S)OC + Cl: chlorination of a saturated carbon | -113.0
C#CCCC(=S)OC + [H][H] ⇌ C=CCCC(=S)OC: hydrogenation of the C#C bond to C=C | -170.4